## Calculated deprotonation enthalpies (isolated molecules, 298.15 K, from a machine-learned potential, ±0.6 kcal/mol)

### NC(=O)C(CCO)Oc1nnno1

ion formed: atom, deprotonation enthalpy (kcal/mol)
[NH-]C(=O)C(CCO)Oc1nnno1: N, 342.1
NC(=O)[C-](CCO)Oc1nnno1: C, 350.4

### NC(=O)C(CO)c1nnon1

NC(=O)[C-](CO)c1nnon1: C, 334.0
[NH-]C(=O)C(CO)c1nnon1: N, 337.9
NC(=O)C(C[O-])c1nnon1: O, 345.3

### NC(=O)C(Cc1cnnnc1)c1nnns1

NC(=O)[C-](Cc1cnnnc1)c1nnns1: C, 316.1
[NH-]C(=O)C(Cc1cnnnc1)c1nnns1: N, 328.4

### NC(=O)C(F)(F)c1nnc(CCO)nc1C=O

[NH-]C(=O)C(F)(F)c1nnc(CCO)nc1C=O: N, 333.6
NC(=O)C(F)(F)c1nnc(CC[O-])nc1C=O: O, 360.9

### NC(=O)C(F)(F)c1nnn[nH]1

NC(=O)C(F)(F)c1nnn[n-]1: N, 315.2
[NH-]C(=O)C(F)(F)c1nnn[nH]1: N, 329.8

### NC(=O)C(F)(F)c1noc2c(C=O)cnnc12

[NH-]C(=O)C(F)(F)c1noc2c(C=O)cnnc12: N, 339.0